## Calculated reaction energies (isolated molecules, 298.15 K, ±0.5 kcal/mol)

reaction	ΔH (kcal/mol)
NCCC(=O)NO + methane, C → CCCN + O=CNO	12.8